Bond dissociation enthalpy by substituent (computed, gas phase, 298.15 K, ±0.019 eV)

{"substituent": "amino", "molecule": "NCCC1CCC1", "product": "[CH2]N + [CH2]C1CCC1", "bond_dissociation_enthalpy_ev": 3.511}
{"substituent": "formyl", "molecule": "O=CCCC1CCC1", "product": "[CH2]C=O + [CH2]C1CCC1", "bond_dissociation_enthalpy_ev": 3.553}
{"substituent": "cyano", "molecule": "N#CCCC1CCC1", "product": "[CH2]C#N + [CH2]C1CCC1", "bond_dissociation_enthalpy_ev": 3.598}
{"substituent": "hydroxy", "molecule": "OCCC1CCC1", "product": "[CH2]O + [CH2]C1CCC1", "bond_dissociation_enthalpy_ev": 3.706}
{"substituent": "cyclopropyl", "molecule": "C1CC(CCC2CC2)C1", "product": "[CH2]C1CCC1 + [CH2]C1CC1", "bond_dissociation_enthalpy_ev": 3.709}
{"substituent": "silyl", "molecule": "[SiH3]CCC1CCC1", "product": "[CH2][SiH3] + [CH2]C1CCC1", "bond_dissociation_enthalpy_ev": 3.715}
{"substituent": "chloromethyl", "molecule": "ClCCCC1CCC1", "product": "[CH2]CCl + [CH2]C1CCC1", "bond_dissociation_enthalpy_ev": 3.830}
{"substituent": "H", "molecule": "CCC1CCC1", "product": "[CH3] + [CH2]C1CCC1", "bond_dissociation_enthalpy_ev": 3.844}
{"substituent": "acetoxy", "molecule": "CC(=O)OCCC1CCC1", "product": "[CH2]OC(C)=O + [CH2]C1CCC1", "bond_dissociation_enthalpy_ev": 3.850}
{"substituent": "fluoro", "molecule": "FCCC1CCC1", "product": "[CH2]F + [CH2]C1CCC1", "bond_dissociation_enthalpy_ev": 3.953}

{"substituent": "bromo", "molecule": "ClCCCBr", "product": "ClC[CH]CBr + [H]", "bond_dissociation_enthalpy_ev": 4.228}
{"substituent": "methylthio", "molecule": "CSCCCCl", "product": "CSC[CH]CCl + [H]", "bond_dissociation_enthalpy_ev": 4.236}
{"substituent": "H", "molecule": "CCCCl", "product": "C[CH]CCl + [H]", "bond_dissociation_enthalpy_ev": 4.237}
{"substituent": "methylsulfonyl", "molecule": "CS(=O)(=O)CCCCl", "product": "CS(=O)(=O)C[CH]CCl + [H]", "bond_dissociation_enthalpy_ev": 4.239}
{"substituent": "2-hydroxyethyl", "molecule": "OCCCCCCl", "product": "OCCC[CH]CCl + [H]", "bond_dissociation_enthalpy_ev": 4.246}
{"substituent": "methyl", "molecule": "CCCCCl", "product": "CC[CH]CCl + [H]", "bond_dissociation_enthalpy_ev": 4.247}
{"substituent": "cyclobutyl", "molecule": "ClCCCC1CCC1", "product": "ClC[CH]CC1CCC1 + [H]", "bond_dissociation_enthalpy_ev": 4.256}
{"substituent": "ethyl", "molecule": "CCCCCCl", "product": "CCC[CH]CCl + [H]", "bond_dissociation_enthalpy_ev": 4.259}
{"substituent": "benzyl", "molecule": "ClCCCCc1ccccc1", "product": "ClC[CH]CCc1ccccc1 + [H]", "bond_dissociation_enthalpy_ev": 4.271}
{"substituent": "vinyl", "molecule": "C=CCCCCl", "product": "C=CC[CH]CCl + [H]", "bond_dissociation_enthalpy_ev": 4.273}
{"substituent": "propargyl", "molecule": "C#CCCCCCl", "product": "C#CCC[CH]CCl + [H]", "bond_dissociation_enthalpy_ev": 4.282}
{"substituent": "4-(trifluoromethyl)phenyl", "molecule": "FC(F)(F)c1ccc(CCCCl)cc1", "product": "FC(F)(F)c1ccc(C[CH]CCl)cc1 + [H]", "bond_dissociation_enthalpy_ev": 4.283}
{"substituent": "carbamoyl", "molecule": "NC(=O)CCCCl", "product": "NC(=O)C[CH]CCl + [H]", "bond_dissociation_enthalpy_ev": 4.284}
{"substituent": "2-furyl", "molecule": "ClCCCc1ccco1", "product": "ClC[CH]Cc1ccco1 + [H]", "bond_dissociation_enthalpy_ev": 4.297}
{"substituent": "carboxy", "molecule": "O=C(O)CCCCl", "product": "O=C(O)C[CH]CCl + [H]", "bond_dissociation_enthalpy_ev": 4.313}
{"substituent": "phenoxy", "molecule": "ClCCCOc1ccccc1", "product": "ClC[CH]COc1ccccc1 + [H]", "bond_dissociation_enthalpy_ev": 4.344}